Relaxed molecules: calculated positions (bohr); atoms in the order of the SMILES, hydrogens last

Positions:
C1 6.447 -0.247 6.555
C2 3.988 0.254 6.363
O3 2.590 0.591 4.233
C4 3.831 0.305 1.907
S5 5.872 2.987 1.121
C6 1.931 -0.075 -0.141
C7 -0.569 0.052 0.197
C8 -2.475 -0.243 -1.793
C9 -5.003 -0.545 -1.097
C10 -6.893 -0.849 -2.896
C11 -6.243 -0.845 -5.433
Cl12 -8.569 -1.220 -7.701
C13 -3.746 -0.529 -6.188
C14 -1.884 -0.227 -4.370
H15 7.227 -0.484 8.422
H16 7.715 -0.402 4.970
H17 2.796 0.452 8.009
H18 5.122 -1.305 1.991
H19 3.975 4.474 0.358
H20 2.748 -0.434 -1.980
H21 -1.280 0.375 2.088
H22 -5.499 -0.547 0.885
H23 -8.843 -1.085 -2.342
H24 -3.282 -0.508 -8.175
H25 0.046 0.054 -4.979

Bonds of each atom but hydrogen, with their lengths:
C1: C2 2.517, H15 2.037, H16 2.036
C2: C1 2.517, O3 2.570, H17 2.042
O3: C2 2.570, C4 2.652
C4: O3 2.652, S5 3.461, C6 2.819, H18 2.065
S5: C4 3.461, H19 2.528
C6: C4 2.819, C7 2.526, H20 2.044
C7: C6 2.526, C8 2.771, H21 2.046
C8: C7 2.771, C9 2.639, C14 2.644
C9: C8 2.639, C10 2.627, H22 2.043
C10: C9 2.627, C11 2.619, H23 2.041
C11: C10 2.619, Cl12 3.270, C13 2.628
Cl12: C11 3.270
C13: C11 2.628, C14 2.620, H24 2.041
C14: C8 2.644, C13 2.620, H25 2.043

Double bonds: C1=C2, C6=C7
Aromatic bonds: C8:C9, C8:C14, C9:C10, C10:C11, C11:C13, C13:C14

SMILES: C=CO[C@H](S)/C=C/c1ccc(Cl)cc1


Positions:
C1 -2.802 -2.531 -7.029
O2 -1.050 -0.723 -6.134
C3 -0.538 -0.755 -3.616
C4 -1.599 -2.438 -1.903
C5 -0.922 -2.288 0.644
C6 0.789 -0.502 1.508
C7 1.528 -0.340 4.259
C8 0.825 2.155 5.376
N9 2.559 3.639 6.138
O10 1.513 5.892 7.074
C11 1.826 1.183 -0.246
C12 1.182 1.064 -2.775
H13 -4.646 -2.288 -6.138
H14 -2.128 -4.450 -6.693
H15 -2.968 -2.207 -9.046
H16 -2.934 -3.857 -2.500
H17 -1.754 -3.609 1.965
H18 3.558 -0.598 4.486
H19 0.582 -1.845 5.305
H20 -1.150 2.717 5.484
H21 2.982 6.819 7.592
H22 3.152 2.606 0.390
H23 1.985 2.356 -4.137

Bonds of each atom but hydrogen, with their lengths:
C1: O2 2.672, H13 2.062, H14 2.061, H15 2.050
O2: C1 2.672, C3 2.570
C3: O2 2.570, C4 2.625, C12 2.641
C4: C3 2.625, C5 2.640, H16 2.038
C5: C4 2.640, C6 2.620, H17 2.045
C6: C5 2.620, C7 2.853, C11 2.644
C7: C6 2.853, C8 2.823, H18 2.059, H19 2.063
C8: C7 2.823, N9 2.406, H20 2.056
N9: C8 2.406, O10 2.654
O10: N9 2.654, H21 1.813
C11: C6 2.644, C12 2.612, H22 2.046
C12: C3 2.641, C11 2.612, H23 2.042

Double bond: C8=N9
Aromatic bonds: C3:C4, C3:C12, C4:C5, C5:C6, C6:C11, C11:C12

SMILES: COc1ccc(C/C=N/O)cc1